Conformers of COc1ccc(C[C@@](N)(O)CC(C)=O)cc1, computed (gas phase, atoms numbered as in the SMILES, hydrogens last, ±0.4 kJ/mol)

conformer: shape | ΔE (kJ/mol)
- 1: C1-O2-C3-C4 -178°; C5-C6-C7-C8 -67°; C6-C7-C8-N9 80°; C7-C8-N9-H24 61°; C7-C8-O10-H26 68°; hydrogen bond O10-H···O14 2.03 Å | 0.0
- 2: C1-O2-C3-C4 179°; C5-C6-C7-C8 108°; C6-C7-C8-N9 79°; C7-C8-N9-H24 62°; C7-C8-O10-H26 68°; hydrogen bond O10-H···O14 2.02 Å | 0.2
- 3: C1-O2-C3-C4 -179°; C5-C6-C7-C8 96°; C6-C7-C8-N9 -57°; C7-C8-N9-H24 57°; C7-C8-O10-H26 70°; hydrogen bond O10-H···O14 1.96 Å | 4.3
- 4: C1-O2-C3-C4 0°; C5-C6-C7-C8 71°; C6-C7-C8-N9 169°; C7-C8-N9-H24 48°; C7-C8-O10-H26 -164°; hydrogen bond N9-H···O14 2.22 Å | 5.8